Calculated positions (Å), relaxed molecules. Atoms in no particular order

23
C6H9F3N2O3
F -2.543 1.781 -0.286
N 1.274 0.634 -0.884
C 1.749 0.330 0.458
O -0.521 0.522 1.978
F -2.423 1.408 -2.393
H -0.107 2.030 -0.268
H 0.033 1.804 -2.045
H -1.027 -1.719 3.291
O -1.022 0.338 -1.038
F -3.124 -0.143 -1.068
C 0.048 1.316 -1.072
C -0.770 -1.841 2.243
O 2.666 -0.919 -1.809
H 1.359 -1.711 0.809
C -0.079 -0.592 1.766
H 1.335 0.165 -2.892
H -0.166 -2.736 2.114
H 2.808 0.112 0.377
H 1.584 1.203 1.081
C 1.790 -0.093 -1.927
N 1.084 -0.783 1.075
H -1.696 -1.950 1.680
C -2.254 0.844 -1.187

Bonds of each atom but hydrogen, with their lengths:
F1: C23 1.332
N2: C3 1.456, C11 1.415, C20 1.372
C3: N2 1.456, H18 1.084, H19 1.085, N21 1.436
O4: C15 1.217
F5: C23 1.342
O9: C11 1.450, C23 1.340
F10: C23 1.321
C11: N2 1.415, H6 1.086, H7 1.089, O9 1.450
C12: H8 1.086, C15 1.505, H17 1.087, H22 1.089
O13: C20 1.210
C15: O4 1.217, C12 1.505, N21 1.366
C20: N2 1.372, O13 1.210, H16 1.098
N21: C3 1.436, H14 1.004, C15 1.366
C23: F1 1.332, F5 1.342, O9 1.340, F10 1.321

Double bonds: O4=C15, O13=C20

SMILES: CC(=O)NCN(C=O)COC(F)(F)F

Atoms in the order of the SMILES: C12, C15, O4, N21, C3, N2, C20, O13, C11, O9, C23, F1, F10, F5


34
C14H17NO2
O -1.610 -0.390 3.354
H 0.566 -0.087 -2.943
H -2.194 1.183 0.008
H -0.573 2.858 -0.917
H -0.586 1.448 1.646
H -2.474 1.791 -2.180
C -1.412 0.419 -0.107
H 0.888 1.929 -0.540
O -2.699 -1.533 -0.919
H 2.339 -3.150 0.929
H -1.333 1.299 -3.431
N -2.340 -1.175 1.317
C 1.828 0.608 1.600
C 3.108 0.065 1.651
C -0.654 0.439 1.247
H 3.950 0.697 1.890
C 0.077 2.049 -1.256
H 1.097 -0.468 -1.309
H -2.957 -1.894 1.661
H 1.683 1.661 1.803
C 2.201 -2.095 1.114
C 3.298 -1.289 1.404
H -0.297 -1.306 -2.009
C -1.572 -0.381 2.150
C 0.726 -0.185 1.290
C 0.926 -1.549 1.060
C -2.209 -0.879 -0.034
H 0.514 2.349 -2.209
C -0.712 0.751 -1.438
H 4.290 -1.715 1.445
H -2.382 0.095 -2.671
C 0.221 -0.350 -1.943
H 0.088 -2.193 0.829
C -1.796 0.993 -2.493

Bonds of each atom but hydrogen, with their lengths:
O1: C24 1.205
C7: H3 1.099, C15 1.552, C27 1.525, C29 1.540
O9: C27 1.205
N12: H19 1.008, C24 1.384, C27 1.389
C13: C14 1.391, H20 1.082, C25 1.393
C14: C13 1.391, H16 1.080, C22 1.389
C15: H5 1.087, C7 1.552, C24 1.527, C25 1.515
C17: H4 1.092, H8 1.088, H28 1.090, C29 1.530
C21: H10 1.080, C22 1.392, C26 1.388
C22: C14 1.389, C21 1.392, H30 1.080
C24: O1 1.205, N12 1.384, C15 1.527
C25: C13 1.393, C15 1.515, C26 1.398
C26: C21 1.388, C25 1.398, H33 1.082
C27: C7 1.525, O9 1.205, N12 1.389
C29: C7 1.540, C17 1.530, C32 1.529, C34 1.532
C32: H2 1.090, H18 1.088, H23 1.089, C29 1.529
C34: H6 1.093, H11 1.090, C29 1.532, H31 1.087

Double bonds: O1=C24, O9=C27
Aromatic bonds: C13:C14, C13:C25, C14:C22, C21:C22, C21:C26, C25:C26

SMILES: CC(C)(C)[C@H]1C(=O)NC(=O)[C@H]1c1ccccc1

Atoms in the order of the SMILES: C32, C29, C17, C34, C7, C27, O9, N12, C24, O1, C15, C25, C13, C14, C22, C21, C26